## Conformers (computed, isolated molecules, atoms numbered as in the SMILES, hydrogens last, ±0.4 kJ/mol)

### CC(C)CSCCF

conformer	shape	energy above the lowest (kJ/mol)
1	C1-C2-C4-S5 -178°; C2-C4-S5-C6 58°; C4-S5-C6-C7 68°; S5-C6-C7-F8 179°	0.0
2	C1-C2-C4-S5 -171°; C2-C4-S5-C6 -173°; C4-S5-C6-C7 -77°; S5-C6-C7-F8 179°	1.4
3	C1-C2-C4-S5 63°; C2-C4-S5-C6 -99°; C4-S5-C6-C7 -81°; S5-C6-C7-F8 178°	2.1
4	C1-C2-C4-S5 61°; C2-C4-S5-C6 69°; C4-S5-C6-C7 170°; S5-C6-C7-F8 178°	3.1
5	C1-C2-C4-S5 -173°; C2-C4-S5-C6 -180°; C4-S5-C6-C7 -179°; S5-C6-C7-F8 -179°	5.2

### CC(C)CSCCO

conformer	shape	energy above the lowest (kJ/mol)
1	C1-C2-C4-S5 65°; C2-C4-S5-C6 175°; C4-S5-C6-C7 75°; S5-C6-C7-O8 58°; C6-C7-O8-H22 -49°	0.0
2	C1-C2-C4-S5 65°; C2-C4-S5-C6 -175°; C4-S5-C6-C7 -72°; S5-C6-C7-O8 -57°; C6-C7-O8-H22 47°	0.5
3	C1-C2-C4-S5 174°; C2-C4-S5-C6 100°; C4-S5-C6-C7 76°; S5-C6-C7-O8 58°; C6-C7-O8-H22 -49°	1.0
4	C1-C2-C4-S5 173°; C2-C4-S5-C6 -68°; C4-S5-C6-C7 -147°; S5-C6-C7-O8 65°; C6-C7-O8-H22 -51°	2.2
5	C1-C2-C4-S5 -63°; C2-C4-S5-C6 -174°; C4-S5-C6-C7 -74°; S5-C6-C7-O8 -57°; C6-C7-O8-H22 48°	2.4

### CC(C)CSCCl

conformer	shape	energy above the lowest (kJ/mol)
1	C1-C2-C4-S5 60°; C2-C4-S5-C6 63°; C4-S5-C6-Cl7 63°	0.0
2	C1-C2-C4-S5 65°; C2-C4-S5-C6 178°; C4-S5-C6-Cl7 70°	2.4
3	C1-C2-C4-S5 -58°; C2-C4-S5-C6 -68°; C4-S5-C6-Cl7 86°	2.7
4	C1-C2-C4-S5 62°; C2-C4-S5-C6 -96°; C4-S5-C6-Cl7 -68°	3.3
5	C1-C2-C4-S5 64°; C2-C4-S5-C6 96°; C4-S5-C6-Cl7 68°	3.8